Effects of one substituent, computed (gas phase, 298.15 K, from a machine-learned potential, ±0.02 eV)

Bond dissociation enthalpy:

substituent       molecule                   product                            bond dissociation enthalpy (eV)
cyclobutyl        CC(=O)NNC(=O)NC1CCC1       CC(=O)N[N]C(=O)NC1CCC1 + [H]       3.404
H                 CC(=O)NNC(N)=O             CC(=O)N[N]C(N)=O + [H]             3.436
trimethylsilyl    CC(=O)NNC(=O)N[Si](C)(C)C  CC(=O)N[N]C(=O)N[Si](C)(C)C + [H]  3.443
amino             CC(=O)NNC(=O)NN            CC(=O)N[N]C(=O)NN + [H]            3.464
trifluoromethyl   CC(=O)NNC(=O)NC(F)(F)F     CC(=O)N[N]C(=O)NC(F)(F)F + [H]     3.477
cyano             CC(=O)NNC(=O)NC#N          CC(=O)N[N]C(=O)NC#N + [H]          3.532
trifluoromethoxy  CC(=O)NNC(=O)NOC(F)(F)F    CC(=O)N[N]C(=O)NOC(F)(F)F + [H]    3.580

substituent      molecule           product                     bond dissociation enthalpy (eV)
mercapto         CC(C)CCCCCS        CC(C)CCC[CH]CS + [H]        4.228
chloro           CC(C)CCCCCCl       CC(C)CCC[CH]CCl + [H]       4.245
isopropyl        CC(C)CCCCCC(C)C    CC(C)C[CH]CCCC(C)C + [H]    4.258
acetyl           CC(=O)CCCCCC(C)C   CC(=O)C[CH]CCCC(C)C + [H]   4.273
cyclopropyl      CC(C)CCCCCC1CC1    CC(C)CCC[CH]CC1CC1 + [H]    4.292
acetamido        CC(=O)NCCCCCC(C)C  CC(=O)NC[CH]CCCC(C)C + [H]  4.304
methoxycarbonyl  COC(=O)CCCCCC(C)C  COC(=O)C[CH]CCCC(C)C + [H]  4.327
carboxy          CC(C)CCCCCC(=O)O   CC(C)CCC[CH]CC(=O)O + [H]   4.331

Deprotonation enthalpy:

substituent      molecule                    product                         deprotonation enthalpy (eV)
carboxy          COC1CCN(C(=O)O)C(=O)C1      COC1[CH-]C(=O)N(C(=O)O)CC1      14.795
methylsulfonyl   COC1CCN(S(C)(=O)=O)C(=O)C1  COC1[CH-]C(=O)N(S(C)(=O)=O)CC1  15.190
trifluoromethyl  COC1CCN(C(F)(F)F)C(=O)C1    COC1[CH-]C(=O)N(C(F)(F)F)CC1    15.395
acetamido        COC1CCN(NC(C)=O)C(=O)C1     COC1[CH-]C(=O)N(NC(C)=O)CC1     15.479
bromo            COC1CCN(Br)C(=O)C1          COC1[CH-]C(=O)N(Br)CC1          15.549
hydroxy          COC1CCN(O)C(=O)C1           COC1[CH-]C(=O)N(O)CC1           15.577
vinyl            C=CN1CCC(OC)CC1=O           C=CN1CCC(OC)[CH-]C1=O           15.600
isopropyl        COC1CCN(C(C)C)C(=O)C1       COC1[CH-]C(=O)N(C(C)C)CC1       15.928